Bond strengths (calculated, gas phase, 298.15 K, ±0.5 kcal/mol)

O=C=C(CCc1ccccc1)c1ccc(F)cc1

bond	radicals formed	bond dissociation enthalpy (kcal/mol)
C-C	O=C=[C]c1ccc(F)cc1 + [CH2]Cc1ccccc1	85.2
C-C	[CH2]C(=C=O)c1ccc(F)cc1 + [CH2]c1ccccc1 (benzyl radical)	68.2
C-C	[CH2]CC(=C=O)c1ccc(F)cc1 + [c]1ccccc1 (phenyl radical)	104.1
C-C	O=C=[C]CCc1ccccc1 + Fc1cc[c]cc1	106.0
C-F	O=C=C(CCc1ccccc1)c1cc[c]cc1 + [F] (fluorine atom)	126.5
C-H	O=C=C([CH]Cc1ccccc1)c1ccc(F)cc1 + [H] (hydrogen atom)	90.6
C-H	O=C=C(C[CH]c1ccccc1)c1ccc(F)cc1 + [H] (hydrogen atom)	89.0
C-H	O=C=C(CCc1[c]cccc1)c1ccc(F)cc1 + [H] (hydrogen atom)	112.4
C-H	O=C=C(CCc1c[c]ccc1)c1ccc(F)cc1 + [H] (hydrogen atom)	112.5
C-H	O=C=C(CCc1cc[c]cc1)c1ccc(F)cc1 + [H] (hydrogen atom)	112.9
C-H	O=C=C(CCc1ccccc1)c1[c]cc(F)cc1 + [H] (hydrogen atom)	112.5
C-H	O=C=C(CCc1ccccc1)c1c[c]c(F)cc1 + [H] (hydrogen atom)	115.1

C=CC(=O)CCN

bond	radicals formed	bond dissociation enthalpy (kcal/mol)
C-C	[CH]=C (vinyl radical) + NCC[C]=O	95.7
C-C	C=C[C]=O + [CH2]CN	85.4
C-C	[CH2]C(=O)C=C + [CH2]N	78.5
C-N	[CH2]CC(=O)C=C + [NH2] (amino radical)	86.9
C-H	[CH]=CC(=O)CCN + [H] (hydrogen atom)	110.6
C-H	C=[C]C(=O)CCN + [H] (hydrogen atom)	108.4
C-H	C=CC(=O)[CH]CN + [H] (hydrogen atom)	93.2
C-H	C=CC(=O)C[CH]N + [H] (hydrogen atom)	92.4
N-H	C=CC(=O)CC[NH] + [H] (hydrogen atom)	100.7

CC(C)(C)c1cccc(S)c1

bond	radicals formed	bond dissociation enthalpy (kcal/mol)
C-C	[CH3] (methyl radical) + C[C](C)c1cccc(S)c1	76.0
C-C	C[C](C)C (tert-butyl radical) + Sc1c[c]ccc1	98.4
C-S	CC(C)(C)c1c[c]ccc1 + [SH] (sulfanyl radical)	87.6
C-H	[CH2]C(C)(C)c1cccc(S)c1 + [H] (hydrogen atom)	102.5
C-H	CC(C)(C)c1[c]ccc(S)c1 + [H] (hydrogen atom)	112.0
C-H	CC(C)(C)c1c[c]cc(S)c1 + [H] (hydrogen atom)	112.2
C-H	CC(C)(C)c1cc[c]c(S)c1 + [H] (hydrogen atom)	113.1
S-H	CC(C)(C)c1cccc([S])c1 + [H] (hydrogen atom)	80.0
C-H	CC(C)(C)c1[c]c(S)ccc1 + [H] (hydrogen atom)	111.4